Computed conformers (isolated molecules, atoms numbered as in the SMILES, hydrogens last, machine-learned potential, ±0.1 kcal/mol)

**CC(C)c1cccc(C#Cc2ccc3ccccc3c2C(N)=O)c1**

conformer: shape, energy above the lowest (kcal/mol)
- 1: C1-C2-C4-C5 -126°; C19-C20-C21-N22 122°; C20-C21-N22-H41 19°, 0.00
- 2: C1-C2-C4-C5 61°; C19-C20-C21-N22 -122°; C20-C21-N22-H41 -19°, 0.01
- 3: C1-C2-C4-C5 65°; C19-C20-C21-N22 121°; C20-C21-N22-H41 170°, 0.04
- 4: C1-C2-C4-C5 -62°; C19-C20-C21-N22 122°; C20-C21-N22-H41 170°, 0.08
- 5: C1-C2-C4-C5 120°; C19-C20-C21-N22 123°; C20-C21-N22-H41 170°, 0.10

**CC(C)(C)O[C@@H]1C[C@H](C(C)(C)CN)CCN1**

- 1: C1-C2-O5-C6 70°; C2-O5-C6-C7 -140°; C7-C8-C9-C10 -69°; C8-C9-C12-N13 54°; C9-C12-N13-H38 70°; O5 on C6 equatorial; C9 on C8 equatorial, 0.00
- 2: C1-C2-O5-C6 -171°; C2-O5-C6-C7 -141°; C7-C8-C9-C10 -67°; C8-C9-C12-N13 171°; C9-C12-N13-H38 163°; O5 on C6 equatorial; C9 on C8 equatorial, 0.80
- 3: C1-C2-O5-C6 -53°; C2-O5-C6-C7 -142°; C7-C8-C9-C10 -175°; C8-C9-C12-N13 -174°; C9-C12-N13-H38 75°; O5 on C6 equatorial; C9 on C8 equatorial, 1.03
- 4: C1-C2-O5-C6 -54°; C2-O5-C6-C7 -143°; C7-C8-C9-C10 -51°; C8-C9-C12-N13 -176°; C9-C12-N13-H38 77°; O5 on C6 equatorial; C9 on C8 equatorial, 1.05
- 5: C1-C2-O5-C6 -89°; C2-O5-C6-C7 -169°; C7-C8-C9-C10 47°; C8-C9-C12-N13 177°; C9-C12-N13-H38 163°; O5 on C6 equatorial; C9 on C8 equatorial, 1.17

**c1ccc(O[C@@H]2CCSCCC[C@@H]2C[C@@H]2CCCN2)nc1**

- 1: C3-C4-O5-C6 180°; C4-O5-C6-C7 -80°; C12-C13-C14-C15 69°; C13-C14-C15-C16 -177°, 0.00
- 2: C3-C4-O5-C6 -178°; C4-O5-C6-C7 -85°; C12-C13-C14-C15 -177°; C13-C14-C15-C16 -62°, 1.07
- 3: C3-C4-O5-C6 -180°; C4-O5-C6-C7 -82°; C12-C13-C14-C15 177°; C13-C14-C15-C16 -58°, 1.68
- 4: C3-C4-O5-C6 180°; C4-O5-C6-C7 -82°; C12-C13-C14-C15 63°; C13-C14-C15-C16 171°, 1.70
- 5: C3-C4-O5-C6 -179°; C4-O5-C6-C7 -82°; C12-C13-C14-C15 65°; C13-C14-C15-C16 173°, 1.73

**c1ccc(O[C@@H]2CCSCCC[C@@H]2C[C@H]2CCCN2)nc1**

- 1: C3-C4-O5-C6 -178°; C4-O5-C6-C7 -78°; C12-C13-C14-C15 176°; C13-C14-C15-C16 90°, 0.00
- 2: C3-C4-O5-C6 176°; C4-O5-C6-C7 -80°; C12-C13-C14-C15 62°; C13-C14-C15-C16 62°, 0.82
- 3: C3-C4-O5-C6 171°; C4-O5-C6-C7 -76°; C12-C13-C14-C15 175°; C13-C14-C15-C16 -40°, 1.21
- 4: C3-C4-O5-C6 -176°; C4-O5-C6-C7 -135°; C12-C13-C14-C15 66°; C13-C14-C15-C16 68°, 1.29
- 5: C3-C4-O5-C6 179°; C4-O5-C6-C7 -81°; C12-C13-C14-C15 86°; C13-C14-C15-C16 -55°, 2.22

**c1ccc(O[C@@H]2CCSCCC[C@H]2C[C@@H]2CCCN2)nc1**

- 1: C3-C4-O5-C6 -179°; C4-O5-C6-C7 -78°; C12-C13-C14-C15 -159°; C13-C14-C15-C16 179°, 0.00
- 2: C3-C4-O5-C6 -180°; C4-O5-C6-C7 -80°; C12-C13-C14-C15 -85°; C13-C14-C15-C16 -179°, 0.50
- 3: C3-C4-O5-C6 180°; C4-O5-C6-C7 -81°; C12-C13-C14-C15 -81°; C13-C14-C15-C16 -177°, 0.60
- 4: C3-C4-O5-C6 179°; C4-O5-C6-C7 -80°; C12-C13-C14-C15 -58°; C13-C14-C15-C16 -158°, 1.60
- 5: C3-C4-O5-C6 174°; C4-O5-C6-C7 64°; C12-C13-C14-C15 -161°; C13-C14-C15-C16 173°, 2.38

**COC(=O)[C@@H]1[C@@H](S)[C@@H](F)SCN1C(N)=O**

- 1: C1-O2-C3-O4 1°; O2-C3-C5-C6 -140°; C5-C6-S7-H21 64°; C11-N12-C13-N14 -5°; N12-C13-N14-H25 174°, 0.00
- 2: C1-O2-C3-O4 2°; O2-C3-C5-C6 -156°; C5-C6-S7-H21 -89°; C11-N12-C13-N14 175°; N12-C13-N14-H25 171°, 0.48
- 3: C1-O2-C3-O4 0°; O2-C3-C5-C6 34°; C5-C6-S7-H21 -93°; C11-N12-C13-N14 176°; N12-C13-N14-H25 171°; hydrogen bond N14-H···O4 2.11 Å, 0.86
- 4: C1-O2-C3-O4 2°; O2-C3-C5-C6 -168°; C5-C6-S7-H21 66°; C11-N12-C13-N14 -168°; N12-C13-N14-H25 42°, 3.00
- 5: C1-O2-C3-O4 0°; O2-C3-C5-C6 -13°; C5-C6-S7-H21 64°; C11-N12-C13-N14 -160°; N12-C13-N14-H25 176°, 3.59